Enthalpies of isomers of C14H20N4O3, computed (gas phase, 298.15 K, ±0.3 kcal/mol)

{"isomer": "C=C[C@]1(OCc2cncnn2)CC[C@H](C(=O)O)[C@@H](CN)C1", "relative_enthalpy_kcal_per_mol": 1.8}
{"isomer": "C=C[C@]1(OCc2cncnn2)CC[C@@H](C(=O)O)[C@H](CN)C1", "relative_enthalpy_kcal_per_mol": 0.0}
{"isomer": "C=C[C@]1(OCc2cncnn2)CC[C@H](C(=O)O)[C@H](CN)C1", "relative_enthalpy_kcal_per_mol": 3.4}
{"isomer": "C=C[C@]1(OCc2cncnn2)CC[C@@H](C(=O)O)[C@@H](CN)C1", "relative_enthalpy_kcal_per_mol": 1.9}